Deprotonation enthalpy by substituent, calculated (gas phase, 298.15 K, ±2 kJ/mol)

substituent: molecule | product | deprotonation enthalpy (kJ/mol)
nitro: CC(=O)CC(O)C[N+](=O)[O-] | CC(=O)CC(O)[CH-][N+](=O)[O-] | 1430.7
formyl: CC(=O)CC(O)CC=O | CC(=O)CC(O)[CH-]C=O | 1454.6
carboxy: CC(=O)CC(O)CC(=O)O | CC(=O)CC(O)[CH-]C(=O)O | 1485.1
methylsulfonyl: CC(=O)CC(O)CS(C)(=O)=O | CC(=O)CC(O)[CH-]S(C)(=O)=O | 1493.7
methoxycarbonyl: COC(=O)CC(O)CC(C)=O | COC(=O)[CH-]C(O)CC(C)=O | 1498.4
carbamoyl: CC(=O)CC(O)CC(N)=O | CC(=O)CC(O)[CH-]C(N)=O | 1509.0
cyano: CC(=O)CC(O)CC#N | CC(=O)CC(O)[CH-]C#N | 1509.6